Tautomeric equilibria (computed, isolated molecules, 298.15 K, ±0.6 kcal/mol)

| tautomer A | tautomer B | ΔH (A to B) (kcal/mol) | ΔG (A to B) (kcal/mol) | B at equilibrium (%) |
| --- | --- | --- | --- | --- |
| CC(C)(C)C1CC(C(F)(F)F)OC1=O | CC(C)(C)C1=C(O)OC(C(F)(F)F)C1 | 23.8 | 23.2 | <1 |